**Calculated geometry and vibrations (isolated molecules, Å, at the energy minimum)**

**C#Cc1cc(CC)ccn1, C9H9N**

Frequencies (harmonic, cm-1): 27, 114, 135, 148, 224, 305, 340, 344, 480, 487, 532, 545, 641, 658, 661, 751, 761, 795, 857, 900, 910, 991, 1001, 1007, 1080, 1092, 1126, 1179, 1254, 1284, 1297, 1316, 1362, 1414, 1432, 1496, 1504, 1505, 1516, 1605, 1644, 2171, 3041, 3049, 3091, 3123, 3124, 3172, 3190, 3192, 3463
Zero-point energy: 96.3 kcal/mol
Entropy at 298.15 K (vibrations below 60 cm^-1 counted as 60): 396.4 J/(mol K)
Rotational constants (GHz): 2.529, 0.883, 0.692

19
C#Cc1cc(CC)ccn1
C 1.2607 0.2696 -1.9196
H -1.8251 -1.4562 0.8636
C 0.1292 1.7485 -0.6129
H 1.0257 -2.4553 1.3734
H -0.9620 -2.5969 -0.1544
H -0.4152 -2.9831 2.2470
H -1.1956 0.9571 0.8772
C -0.8333 -1.7454 0.5147
C -0.2207 -0.6049 -0.2453
N 1.0025 1.5399 -1.6090
C -0.4300 4.2464 0.0411
C 0.6858 -0.8212 -1.2792
H -0.6552 5.2500 0.3037
C -0.4976 0.7162 0.0871
H 0.1534 -1.3180 2.3961
C 0.0336 -2.1520 1.7057
H 0.9404 -1.8257 -1.5895
H 1.9645 0.1180 -2.7277
C -0.1612 3.1131 -0.2719

**C#Cc1cc(Cl)ccn1, C7H4ClN**

Frequencies (harmonic, cm-1): 125, 129, 191, 289, 338, 412, 464, 486, 543, 609, 654, 668, 718, 750, 848, 869, 899, 990, 1003, 1116, 1124, 1241, 1253, 1309, 1406, 1495, 1596, 1616, 2174, 3183, 3223, 3224, 3461
Zero-point energy: 54.9 kcal/mol
Entropy at 298.15 K (vibrations below 60 cm^-1 counted as 60): 362.7 J/(mol K)
Rotational constants (GHz): 2.901, 0.896, 0.684

13
C#Cc1cc(Cl)ccn1
C -0.7417 2.4173 2.2463
N 1.2823 0.5465 0.1272
C -0.9734 -0.2987 0.0060
C 1.6320 -0.3846 -0.7590
C -0.3894 1.5854 1.4476
H 1.0907 -2.0428 -2.0303
C 0.7546 -1.3097 -1.3134
H -1.0360 3.1537 2.9523
H -1.9990 -0.2306 0.3339
C -0.0059 0.5816 0.4968
Cl -1.7185 -2.3697 -1.5499
H 2.6750 -0.3944 -1.0462
C -0.5707 -1.2538 -0.9113

**C#Cc1cc(N(C)C)ccn1, C9H10N2**

Frequencies (harmonic, cm-1): 68, 110, 121, 142, 157, 182, 270, 280, 350, 389, 439, 484, 506, 546, 571, 637, 657, 659, 739, 749, 827, 864, 878, 985, 994, 1014, 1088, 1135, 1138, 1156, 1186, 1246, 1258, 1314, 1326, 1403, 1445, 1459, 1488, 1497, 1502, 1518, 1524, 1543, 1594, 1644, 2170, 2999, 3004, 3092, 3093, 3140, 3149, 3172, 3228, 3233, 3464
Zero-point energy: 107.0 kcal/mol
Entropy at 298.15 K (vibrations below 60 cm^-1 counted as 60): 421.9 J/(mol K)
Rotational constants (GHz): 2.172, 0.743, 0.559

21
C#Cc1cc(N(C)C)ccn1
C -1.4621 1.1834 -0.9886
H 2.3147 -0.2556 -1.1404
H -1.2162 -1.5239 1.6436
C -0.0566 -0.3754 0.2062
C -1.6635 3.0990 -2.7998
H 2.3078 -2.1716 1.6827
H 2.5002 0.6782 0.3536
C -2.4290 -0.1568 0.5535
C -0.2019 0.6450 -0.7461
H -1.7452 3.8683 -3.5263
N 1.1574 -0.9641 0.4563
C -1.2270 -0.7639 0.8790
H 0.6372 1.0315 -1.3008
C -1.5891 2.2253 -1.9713
N -2.5843 0.8020 -0.3605
C 2.3534 -0.3271 -0.0552
H -3.3302 -0.4615 1.0706
H 3.2122 -0.9382 0.2059
H 1.1144 -1.2034 2.5652
H 0.6100 -2.6171 1.6237
C 1.2978 -1.7740 1.6487

**C#Cc1cc(N)ccn1, C7H6N2**

Frequencies (harmonic, cm-1): 129, 142, 218, 341, 350, 366, 474, 484, 517, 539, 554, 640, 655, 660, 750, 765, 838, 875, 960, 986, 1003, 1095, 1128, 1190, 1290, 1312, 1358, 1461, 1512, 1618, 1643, 1671, 2172, 3173, 3194, 3195, 3464, 3586, 3696
Zero-point energy: 71.5 kcal/mol
Entropy at 298.15 K (vibrations below 60 cm^-1 counted as 60): 359.3 J/(mol K)
Rotational constants (GHz): 3.522, 1.230, 0.912

15
C#Cc1cc(N)ccn1
C -1.0001 0.0355 0.7488
C 3.0840 1.3701 -1.5216
H -1.4128 1.3102 2.2766
H -2.1763 -1.7552 0.4706
C -1.3001 -1.1979 0.1687
H -2.4311 -0.0202 2.1897
C 2.1023 0.7751 -1.1515
C -0.4551 -1.7012 -0.8078
C 0.1447 0.6919 0.2989
N 0.6447 -1.0904 -1.2515
N -1.8317 0.6113 1.6885
H -0.6755 -2.6590 -1.2613
C 0.9230 0.0959 -0.6896
H 0.4336 1.6525 0.7018
H 3.9503 1.8813 -1.8603

**C#Cc1cc(OC)ccn1, C8H7NO**

Frequencies (harmonic, cm-1): 102, 126, 128, 215, 261, 274, 347, 440, 483, 488, 533, 574, 641, 655, 661, 750, 751, 850, 868, 943, 991, 1004, 1081, 1105, 1183, 1191, 1221, 1273, 1309, 1348, 1426, 1482, 1508, 1516, 1519, 1614, 1636, 2172, 3032, 3105, 3168, 3182, 3219, 3233, 3463
Zero-point energy: 81.6 kcal/mol
Entropy at 298.15 K (vibrations below 60 cm^-1 counted as 60): 384.9 J/(mol K)
Rotational constants (GHz): 2.308, 1.006, 0.704

17
C#Cc1cc(OC)ccn1
H 1.8688 1.0545 -2.7246
C -0.6844 -2.2531 -1.2887
H -0.0878 0.2049 2.8304
O 0.2905 1.6716 1.4110
C 1.1559 1.4265 -0.7446
C 0.3804 0.9178 0.2971
C -0.0492 -0.9787 -1.0950
H -0.4359 1.8917 3.2690
C -1.2320 -3.3201 -1.4160
N 0.6897 -0.5070 -2.1029
C 1.2723 0.6809 -1.9029
H -1.5288 1.0207 2.1709
C -0.2384 -0.3133 0.1217
C -0.4907 1.1542 2.4765
H 1.6481 2.3808 -0.6347
H -0.8519 -0.7710 0.8804
H -1.7068 -4.2604 -1.5473

**C#Cc1cc([N+](=O)[O-])ccn1, C7H4N2O2**

Frequencies (harmonic, cm-1): 45, 121, 126, 176, 252, 338, 382, 443, 459, 520, 565, 570, 660, 671, 699, 748, 756, 812, 874, 920, 926, 998, 1005, 1102, 1122, 1246, 1260, 1305, 1386, 1416, 1494, 1593, 1615, 1654, 2177, 3193, 3244, 3244, 3461
Zero-point energy: 62.3 kcal/mol
Entropy at 298.15 K (vibrations below 60 cm^-1 counted as 60): 392.2 J/(mol K)
Rotational constants (GHz): 2.357, 0.757, 0.573

15
C#Cc1cc([N+](=O)[O-])ccn1
C -0.6727 -0.1614 -0.9646
C 0.5781 0.1630 -0.4814
H -2.6948 -0.7102 -0.4993
O -2.0187 -0.4603 -2.8091
N -0.8941 -0.1881 -2.4207
C 2.0140 0.5058 1.4682
C 3.1001 0.7863 1.9095
C 0.7364 0.1770 0.9072
O 0.0607 0.0640 -3.1375
H 4.0517 1.0306 2.3123
C -1.4478 -0.4108 1.2490
N -0.2575 -0.1037 1.7627
H 1.3933 0.3959 -1.1468
C -1.7204 -0.4580 -0.1141
H -2.2282 -0.6302 1.9645